## Heats of reaction (calculated, gas phase, 298.15 K, from a machine-learned potential, ±0.03 eV)

reaction: type, heat of reaction (eV), Gibbs energy of reaction (eV)
- OCCC1CS1 + methane (C) = CC1CS1 + ethanol (CCO): exchange of groups with methane, 0.147, 0.062
- c1ccc(C2CS2)cc1 + nitric acid (O[N+](=O)[O-]) = O=[N+]([O-])c1cccc(C2CS2)c1 + water (O): nitration of the aromatic ring with nitric acid, -1.319, -1.256